Geometry and vibrations of O/N=C\c1cc(C#Cc2csnn2)sc1C#Cc1cn[nH]c1, C14H7N5OS2 (calculated, gas phase, Å, at the energy minimum)

Vibrational wavenumbers, cm⁻¹: 8, 11, 18, 23, 39, 44, 59, 112, 116, 124, 142, 187, 201, 210, 268, 299, 354, 362, 412, 423, 437, 470, 477, 503, 523, 530, 538, 543, 548, 554, 560, 627, 646, 684, 685, 686, 718, 743, 792, 803, 818, 849, 878, 879, 902, 919, 924, 946, 974, 995, 1007, 1058, 1087, 1162, 1174, 1210, 1230, 1251, 1262, 1327, 1335, 1350, 1369, 1397, 1416, 1421, 1469, 1504, 1518, 1570, 1613, 1688, 2272, 2284, 3182, 3264, 3268, 3278, 3279, 3685, 3841
Zero-point energy: 492.5 kJ/mol
Entropy at 298.15 K (vibrations below 60 cm^-1 counted as 60): 619.5 J/(mol K)
Rotational constants (GHz): 0.487, 0.072, 0.063

29
C14H7N5OS2
H 2.9589 -7.0323 -0.5446
N 3.1644 2.0622 0.3595
C 0.4607 -0.4250 0.0025
N 4.1218 -5.4567 -0.0113
C 1.1528 -1.6523 -0.0419
C 3.8083 -4.1792 0.1367
N -7.0354 3.3052 -0.2383
C -0.0138 1.8498 0.1332
H 4.5595 -3.4662 0.4282
N 2.9668 -6.0449 -0.3704
H -4.2589 5.3903 0.2186
C 1.7379 -2.7133 -0.0829
S -6.6587 4.9384 -0.0299
S -1.2530 -0.3928 -0.0969
C 2.4367 -3.9415 -0.1308
C 1.9321 -5.1878 -0.4568
C -5.0092 4.6331 0.0738
C 0.9990 0.8517 0.1249
C 2.4435 1.0111 0.2216
H 3.0318 0.1037 0.1730
H 0.1796 2.9036 0.2170
H 0.9419 -5.5008 -0.7338
H 3.0836 3.9053 0.5291
C -2.5040 2.0268 -0.0060
N -5.9857 2.5733 -0.2306
C -4.8152 3.2780 -0.0575
O 2.4051 3.2351 0.4239
C -3.5717 2.5972 -0.0297
C -1.2788 1.3283 0.0195